Tautomeric equilibria, calculated (isolated molecules, 298.15 K, ±0.5 kcal/mol):

tautomer A           tautomer B           ΔH (A to B) (kcal/mol)  ΔG (A to B) (kcal/mol)
CC(=O)OC1CCC(Br)CC1  C=C(O)OC1CCC(Br)CC1  26.3                    27.0